## Isomers (calculated, isolated molecules, 298.15 K, from a machine-learned potential, ±0.2 kcal/mol)

### C13H13Cl

isomer: ΔH relative to the lowest isomer listed (kcal/mol)
- Clc1ccc(/C=C\C=C/C2CC2)cc1: 2.1
- Clc1ccc(/C=C\C=C\C2CC2)cc1: 2.2
- Clc1ccc(/C=C/C=C\C2CC2)cc1: 1.5
- Clc1ccc(/C=C/C=C/C2CC2)cc1: 0.0

### C7H9NO2

- C#CCN(C)/C=C/C(=O)O: 0.0
- C#CCN(C)/C=C\C(=O)O: 5.6